**Conformers (computed, gas phase, atoms numbered as in the SMILES, hydrogens last, ±0.004 eV)**

O=C(O)CC(=O)c1ccc(F)cc1

conformer	shape	ΔE (eV)
1	O1-C2-O3-H14 179°; O1-C2-C4-C5 -179°; C2-C4-C5-O6 -1°; C4-C5-C7-C8 1°; hydrogen bond O3-H···O6 1.71 Å	0.000
2	O1-C2-O3-H14 0°; O1-C2-C4-C5 125°; C2-C4-C5-O6 116°; C4-C5-C7-C8 -4°	0.013
3	O1-C2-O3-H14 1°; O1-C2-C4-C5 -118°; C2-C4-C5-O6 -114°; C4-C5-C7-C8 -178°	0.013
4	O1-C2-O3-H14 -4°; O1-C2-C4-C5 97°; C2-C4-C5-O6 0°; C4-C5-C7-C8 0°	0.029

C=CCc1ccc(CC)cc1

conformer	shape	ΔE (eV)
1	C1-C2-C3-C4 0°; C2-C3-C4-C5 -89°; C6-C7-C8-C9 -88°	0.000
2	C1-C2-C3-C4 0°; C2-C3-C4-C5 89°; C6-C7-C8-C9 -90°	0.000
3	C1-C2-C3-C4 -118°; C2-C3-C4-C5 -111°; C6-C7-C8-C9 -93°	0.007
4	C1-C2-C3-C4 -120°; C2-C3-C4-C5 -102°; C6-C7-C8-C9 90°	0.010
5	C1-C2-C3-C4 121°; C2-C3-C4-C5 -80°; C6-C7-C8-C9 -87°	0.011

C=CCc1ncccc1S(C)(=O)=O

conformer	shape	ΔE (eV)
1	C1-C2-C3-C4 133°; C2-C3-C4-N5 72°; C8-C9-S10-C11 -108°	0.000
2	C1-C2-C3-C4 -1°; C2-C3-C4-N5 81°; C8-C9-S10-C11 -109°	0.019
3	C1-C2-C3-C4 -111°; C2-C3-C4-N5 86°; C8-C9-S10-C11 104°	0.033
4	C1-C2-C3-C4 -116°; C2-C3-C4-N5 -70°; C8-C9-S10-C11 -106°	0.037
5	C1-C2-C3-C4 120°; C2-C3-C4-N5 -72°; C8-C9-S10-C11 112°	0.077

Fc1nc(Cc2ccc[nH]2)cnc1CC[C@H]1CCC[C@H]2CC[C@H]21

conformer	shape	ΔE (eV)
1	N3-C4-C5-C6 -73°; C4-C5-C6-C7 -118°; N12-C13-C14-C15 -111°; C13-C14-C15-C16 73°; C14-C15-C16-C17 165°	0.000
2	N3-C4-C5-C6 -65°; C4-C5-C6-C7 -125°; N12-C13-C14-C15 -77°; C13-C14-C15-C16 -69°; C14-C15-C16-C17 170°	0.021
3	N3-C4-C5-C6 65°; C4-C5-C6-C7 126°; N12-C13-C14-C15 98°; C13-C14-C15-C16 178°; C14-C15-C16-C17 61°	0.045
4	N3-C4-C5-C6 -62°; C4-C5-C6-C7 -125°; N12-C13-C14-C15 -93°; C13-C14-C15-C16 -179°; C14-C15-C16-C17 -57°; C15 on C16 equatorial; C21 on C20 axial; C22 on C23 axial	0.096
5	N3-C4-C5-C6 -61°; C4-C5-C6-C7 -127°; N12-C13-C14-C15 -66°; C13-C14-C15-C16 -62°; C14-C15-C16-C17 170°	0.157

Fc1nc(Cc2ccc[nH]2)cnc1CC[C@H]1CCC[C@@H]2CC[C@H]12

conformer	shape	ΔE (eV)
1	N3-C4-C5-C6 65°; C4-C5-C6-C7 127°; N12-C13-C14-C15 -105°; C13-C14-C15-C16 57°; C14-C15-C16-C17 56°; C15 on C16 axial; C21 on C20 axial; C22 on C23 axial	0.000
2	N3-C4-C5-C6 -63°; C4-C5-C6-C7 -126°; N12-C13-C14-C15 99°; C13-C14-C15-C16 176°; C14-C15-C16-C17 56°; C15 on C16 axial; C21 on C20 axial; C22 on C23 axial	0.011
3	N3-C4-C5-C6 -65°; C4-C5-C6-C7 -126°; N12-C13-C14-C15 -36°; C13-C14-C15-C16 -60°; C14-C15-C16-C17 -177°	0.016
4	N3-C4-C5-C6 -69°; C4-C5-C6-C7 -125°; N12-C13-C14-C15 -57°; C13-C14-C15-C16 -86°; C14-C15-C16-C17 53°; C15 on C16 axial; C21 on C20 axial; C22 on C23 axial	0.020
5	N3-C4-C5-C6 -66°; C4-C5-C6-C7 -123°; N12-C13-C14-C15 -17°; C13-C14-C15-C16 180°; C14-C15-C16-C17 157°	0.050

Fc1nc(Cc2ccc[nH]2)cnc1CC[C@H]1CCC[C@@H]2CC[C@@H]12

conformer	shape	ΔE (eV)
1	N3-C4-C5-C6 -66°; C4-C5-C6-C7 -126°; N12-C13-C14-C15 103°; C13-C14-C15-C16 -66°; C14-C15-C16-C17 166°	0.000
2	N3-C4-C5-C6 -65°; C4-C5-C6-C7 -125°; N12-C13-C14-C15 -96°; C13-C14-C15-C16 180°; C14-C15-C16-C17 60°	0.001
3	N3-C4-C5-C6 62°; C4-C5-C6-C7 127°; N12-C13-C14-C15 -99°; C13-C14-C15-C16 178°; C14-C15-C16-C17 61°	0.002
4	N3-C4-C5-C6 -65°; C4-C5-C6-C7 -125°; N12-C13-C14-C15 64°; C13-C14-C15-C16 64°; C14-C15-C16-C17 61°	0.003
5	N3-C4-C5-C6 -64°; C4-C5-C6-C7 -126°; N12-C13-C14-C15 90°; C13-C14-C15-C16 -179°; C14-C15-C16-C17 60°	0.006